# Deprotonation enthalpies of C=CCC(=NO)OC(F)(F)F, calculated (isolated molecules, 298.15 K, ±0.02 eV)

| ion formed | atom | deprotonation enthalpy (eV) |
| --- | --- | --- |
| C=CCC(=N[O-])OC(F)(F)F | O | 15.199 |